Conformers of N[N@]1C[C@H]1C1CCC1 (calculated, isolated molecules, atoms numbered as in the SMILES, hydrogens last, ±0.004 eV):

| conformer | shape | ΔE (eV) |
| --- | --- | --- |
| 1 | H9-N1-N2-C3 -93°; C3-C4-C5-C6 136° | 0.000 |
| 2 | H9-N1-N2-C3 -92°; C3-C4-C5-C6 158° | 0.023 |
| 3 | H9-N1-N2-C3 -91°; C3-C4-C5-C6 144° | 0.047 |
| 4 | H9-N1-N2-C3 158°; C3-C4-C5-C6 28° | 0.052 |
| 5 | H9-N1-N2-C3 -92°; C3-C4-C5-C6 -101° | 0.055 |